Calculated tautomers (isolated molecules, 298.15 K, from a machine-learned potential, ±1.9 kJ/mol):

tautomer A	tautomer B	ΔH (A to B) (kJ/mol)	ΔG (A to B) (kJ/mol)
N=C(O)c1ccc(C=O)nn1	NC(=O)c1ccc(C=O)nn1	-50	-52
N=C(O)c1ccc(CO)nn1	NC(=O)c1ccc(CO)nn1	-50	-52
N=C(O)c1ccc(Cc2ccccc2)nn1	NC(=O)c1ccc(Cc2ccccc2)nn1	-49	-51
N=C(O)c1ccc(=O)[nH]n1	NC(=O)c1ccc(O)nn1	-32	-34
NC(=O)C1C=CC(=O)N=N1	NC(=O)c1ccc(O)nn1	-136	-133
N=C(O)C1C=CC(=O)N=N1	NC(=O)c1ccc(O)nn1	-197	-195
NC(=O)c1ccc(=O)[nH]n1	NC(=O)c1ccc(O)nn1	19	20
N=C(O)c1ccc(CN)nn1	NCc1ccc(C(N)=O)nn1	-49	-51
N=c1ccc(CN)n[nH]1	NCc1ccc(N)nn1	-29	-29